## Effects of one substituent, computed (isolated molecules, 298.15 K, ±0.5 kcal/mol)

### Bond dissociation enthalpy

substituent	molecule	product	bond dissociation enthalpy (kcal/mol)
ethynyl	C#CCOC(=O)CC(=O)OC	C#C[CH2] + COC(=O)CC([O])=O	75.8
phenyl	COC(=O)CC(=O)OCc1ccccc1	COC(=O)CC([O])=O + [CH2]c1ccccc1	78.6
methylthio	COC(=O)CC(=O)OCSC	COC(=O)CC([O])=O + [CH2]SC	83.1
acetyl	COC(=O)CC(=O)OCC(C)=O	COC(=O)CC([O])=O + [CH2]C(C)=O	83.5
methoxycarbonyl	COC(=O)COC(=O)CC(=O)OC	[CH2]C(=O)OC + COC(=O)CC([O])=O	84.5
amino	COC(=O)CC(=O)OCN	COC(=O)CC([O])=O + [CH2]N	88.6
acetoxy	COC(=O)CC(=O)OCOC(C)=O	COC(=O)CC([O])=O + [CH2]OC(C)=O	91.7
hydroxy	COC(=O)CC(=O)OCO	COC(=O)CC([O])=O + [CH2]O	94.3

substituent	molecule	product	bond dissociation enthalpy (kcal/mol)
aminomethyl	NCc1cccc(-c2ccco2)c1	NCc1[c]c(-c2ccco2)ccc1 + [H]	112.6
H	c1ccc(-c2ccco2)cc1	[c]1ccccc1-c1ccco1 + [H]	112.7
4-pyridyl	c1cc(-c2ccncc2)cc(-c2ccco2)c1	[c]1c(-c2ccncc2)cccc1-c1ccco1 + [H]	112.8
vinyl	C=Cc1cccc(-c2ccco2)c1	C=Cc1[c]c(-c2ccco2)ccc1 + [H]	113.1
propynyl	CC#Cc1cccc(-c2ccco2)c1	CC#Cc1[c]c(-c2ccco2)ccc1 + [H]	113.9
bromo	Brc1cccc(-c2ccco2)c1	Brc1[c]c(-c2ccco2)ccc1 + [H]	114.1
fluoro	Fc1cccc(-c2ccco2)c1	Fc1[c]c(-c2ccco2)ccc1 + [H]	115.5

### Proton affinity

substituent	molecule	product	proton affinity (kcal/mol)
cyano	CC(C)N1CCC(C#N)CC1	CC(C)[NH+]1CCC(C#N)CC1	228.9
acetoxy	CC(=O)OC1CCN(C(C)C)CC1	CC(=O)OC1CC[NH+](C(C)C)CC1	234.4
ethynyl	C#CC1CCN(C(C)C)CC1	C#CC1CC[NH+](C(C)C)CC1	235.5
H	CC(C)N1CCCCC1	CC(C)[NH+]1CCCCC1	236.3
phenyl	CC(C)N1CCC(c2ccccc2)CC1	CC(C)[NH+]1CCC(c2ccccc2)CC1	236.4
hydroxy	CC(C)N1CCC(O)CC1	CC(C)[NH+]1CCC(O)CC1	236.8
cyclopropyl	CC(C)N1CCC(C2CC2)CC1	CC(C)[NH+]1CCC(C2CC2)CC1	237.3
dimethylamino	CC(C)N1CCC(N(C)C)CC1	CC(C)[NH+]1CCC(N(C)C)CC1	239.5